Bonds broken and formed (calculated, isolated molecules, 298.15 K, bond dissociation enthalpies in kJ/mol, from a machine-learned potential, ±2 kJ/mol):

CCC(C)(C)CC(C)C + hydrogen, [H][H] → methane, C + CCC(C)CC(C)C: ΔH -54.8 kJ/mol
  broken: C-C in CCC(C)(C)CC(C)C 351.3, H-H in hydrogen, [H][H] 435.4
  formed: C-H in methane, C 438.0, C-H in CCC(C)CC(C)C 403.5

CCC(C)(C)CCN + chloromethane, CCl → CCCC(C)(C)CC + NCl: ΔH 75.4 kJ/mol
  broken: C-N in CCC(C)(C)CCN 353.6, C-Cl in chloromethane, CCl 349.7
  formed: C-C in CCCC(C)(C)CC 371.5, N-Cl in NCl 256.4

CCC(C)(C)CS + ammonia, N → CC(C)(N)CS + ethane, CC: ΔH 21.7 kJ/mol
  broken: C-C in CCC(C)(C)CS 351.0, N-H in ammonia, N 448.6
  formed: C-N in CC(C)(N)CS 355.1, C-H in ethane, CC 422.8

CCCC(C)(C)C(C)=O + chloromethane, CCl → ethane, CC + CC(=O)C(C)(C)CCCl: ΔH -5.4 kJ/mol
  broken: C-C in CCCC(C)(C)C(C)=O 372.5, C-Cl in chloromethane, CCl 349.7
  formed: C-C in ethane, CC 376.5, C-Cl in CC(=O)C(C)(C)CCCl 351.1